# Conformers of C#CC[C@@H](Br)COC(F)(F)F, computed (isolated molecules, atoms numbered as in the SMILES, hydrogens last, machine-learned potential, ±0.4 kJ/mol)

| conformer | shape | ΔE (kJ/mol) |
| --- | --- | --- |
| 1 | C2-C3-C4-Br5 -66°; C3-C4-C6-O7 61°; C4-C6-O7-C8 -178°; C6-O7-C8-F9 -61° | 0.00 |
| 2 | C2-C3-C4-Br5 -64°; C3-C4-C6-O7 58°; C4-C6-O7-C8 100°; C6-O7-C8-F9 -56° | 1.09 |
| 3 | C2-C3-C4-Br5 67°; C3-C4-C6-O7 64°; C4-C6-O7-C8 -180°; C6-O7-C8-F9 61° | 2.63 |
| 4 | C2-C3-C4-Br5 174°; C3-C4-C6-O7 172°; C4-C6-O7-C8 175°; C6-O7-C8-F9 179° | 2.66 |
| 5 | C2-C3-C4-Br5 174°; C3-C4-C6-O7 177°; C4-C6-O7-C8 -101°; C6-O7-C8-F9 177° | 4.57 |